**Bond lengths and angles (computed, gas phase, atoms numbered as in the SMILES, hydrogens last)**

CC(C)(C)[C@]1(S(=O)(=O)c2ncccn2)O[C@@H](O)CCS1:

bond	length (Å)
C1-C2	1.531
C2-C3	1.534
C2-C4	1.530
C2-C5	1.562
C5-S6	1.885
S6=O7	1.429
S6=O8	1.435
S6-C9	1.825
C9:N10	1.333
N10:C11	1.334
C11:C12	1.388
C12:C13	1.384
C13:N14	1.336
C5-O15	1.394
O15-C16	1.436
C16-O17	1.386
C16-C18	1.511
C18-C19	1.525
C19-S20	1.818
S20-C5	1.804
N14:C9	1.322
C1-H21	1.090
C1-H22	1.088
C1-H23	1.090
C3-H24	1.088
C3-H25	1.089
C3-H26	1.090
C4-H27	1.091
C4-H28	1.090
C4-H29	1.086
C11-H30	1.082
C12-H31	1.079
C13-H32	1.082
C16-H33	1.091
O17-H34	0.966
C18-H35	1.090
C18-H36	1.088
C19-H37	1.086
C19-H38	1.089

angle	value (degrees)
C1-C2-C3	108.0
C1-C2-C4	109.5
C1-C2-C5	110.1
C3-C2-C4	108.7
C3-C2-C5	107.5
C4-C2-C5	113.0
C2-C5-S6	113.3
C2-C5-O15	107.6
C2-C5-S20	109.0
S6-C5-O15	104.7
S6-C5-S20	106.1
O15-C5-S20	116.2
C5-S6-O7	110.8
C5-S6-O8	108.1

CC(C)(C)[C@]1(S(C)(=O)=O)CC[C@H]2CCC[C@@]2(Cl)S1:

bond	length (Å)
C1-C2	1.532
C2-C3	1.537
C2-C4	1.537
C2-C5	1.587
C5-S6	1.858
S6-C7	1.773
S6=O8	1.437
S6=O9	1.439
C5-C10	1.541
C10-C11	1.524
C11-C12	1.525
C12-C13	1.537
C13-C14	1.551
C14-C15	1.539
C15-C16	1.524
C16-Cl17	1.811
C16-S18	1.817
S18-C5	1.828
C16-C12	1.524
C1-H19	1.091
C1-H20	1.090
C1-H21	1.088
C3-H22	1.090
C3-H23	1.087
C3-H24	1.089
C4-H25	1.090
C4-H26	1.089
C4-H27	1.085
C7-H28	1.083
C7-H29	1.083
C7-H30	1.089
C10-H31	1.092
C10-H32	1.090
C11-H33	1.092
C11-H34	1.087
C12-H35	1.091
C13-H36	1.089
C13-H37	1.088
C14-H38	1.088
C14-H39	1.088
C15-H40	1.087
C15-H41	1.088

angle	value (degrees)
C1-C2-C3	106.9
C1-C2-C4	108.5
C1-C2-C5	112.4
C3-C2-C4	106.8
C3-C2-C5	110.5
C4-C2-C5	111.4
C2-C5-S6	112.5
C2-C5-C10	109.9
C2-C5-S18	107.1
S6-C5-C10	105.8
S6-C5-S18	108.2
C10-C5-S18	113.5
C5-S6-C7	109.0
C5-S6-O8	109.4

CC(C)(C)[C@]1(S(C)(=O)=O)CC[C@@H]2CCC[C@]2(Cl)S1:

bond	length (Å)
C1-C2	1.533
C2-C3	1.538
C2-C4	1.536
C2-C5	1.586
C5-S6	1.867
S6-C7	1.771
S6=O8	1.438
S6=O9	1.435
C5-C10	1.541
C10-C11	1.528
C11-C12	1.517
C12-C13	1.536
C13-C14	1.548
C14-C15	1.536
C15-C16	1.529
C16-Cl17	1.799
C16-S18	1.805
S18-C5	1.828
C16-C12	1.526
C1-H19	1.087
C1-H20	1.091
C1-H21	1.090
C3-H22	1.090
C3-H23	1.089
C3-H24	1.087
C4-H25	1.089
C4-H26	1.091
C4-H27	1.084
C7-H28	1.089
C7-H29	1.084
C7-H30	1.084
C10-H31	1.089
C10-H32	1.091
C11-H33	1.092
C11-H34	1.087
C12-H35	1.094
C13-H36	1.089
C13-H37	1.089
C14-H38	1.088
C14-H39	1.088
C15-H40	1.090
C15-H41	1.089

angle	value (degrees)
C1-C2-C3	106.9
C1-C2-C4	108.9
C1-C2-C5	112.2
C3-C2-C4	106.6
C3-C2-C5	110.7
C4-C2-C5	111.3
C2-C5-S6	112.2
C2-C5-C10	110.5
C2-C5-S18	106.2
S6-C5-C10	105.8
S6-C5-S18	109.0
C10-C5-S18	113.3
C5-S6-C7	108.2
C5-S6-O8	109.1

CC(C)(C)[C@]1(S(N)(=O)=O)CC[C@H](B(O)O)C[C@H]1CNc1cncs1:

bond	length (Å)
C1-C2	1.542
C2-C3	1.536
C2-C4	1.534
C2-C5	1.602
C5-S6	1.837
S6-N7	1.659
S6=O8	1.431
S6=O9	1.433
C5-C10	1.551
C10-C11	1.521
C11-C12	1.526
C12-B13	1.586
B13-O14	1.364
B13-O15	1.366
C12-C16	1.525
C16-C17	1.541
C17-C18	1.546
C18-N19	1.468
N19-C20	1.390
C20:C21	1.367
C21:N22	1.374
N22:C23	1.296
C23:S24	1.732
C17-C5	1.570
S24:C20	1.739
C1-H25	1.088
C1-H26	1.090
C1-H27	1.090
C3-H28	1.088
C3-H29	1.091
C3-H30	1.088
C4-H31	1.091
C4-H32	1.086
C4-H33	1.089
N7-H34	1.011
N7-H35	1.012
C10-H36	1.087
C10-H37	1.087
C11-H38	1.091
C11-H39	1.089
C12-H40	1.098
O14-H41	0.960
O15-H42	0.960
C16-H43	1.094
C16-H44	1.092
C17-H45	1.095
C18-H46	1.087
C18-H47	1.082
N19-H48	1.007
C21-H49	1.078
C23-H50	1.078

angle	value (degrees)
C1-C2-C3	106.7
C1-C2-C4	105.8
C1-C2-C5	109.9
C3-C2-C4	107.1
C3-C2-C5	112.6
C4-C2-C5	114.4
C2-C5-S6	107.9
C2-C5-C10	107.9
C2-C5-C17	111.7
S6-C5-C10	106.1
S6-C5-C17	111.4
C10-C5-C17	111.7
C5-S6-N7	105.2
C5-S6-O8	108.6

CC(C)(C)[C@]1(S(N)(=O)=O)CC[C@H](B(O)O)C[C@@H]1CNc1cncs1:

bond	length (Å)
C1-C2	1.537
C2-C3	1.537
C2-C4	1.539
C2-C5	1.588
C5-S6	1.855
S6-N7	1.652
S6=O8	1.432
S6=O9	1.433
C5-C10	1.557
C10-C11	1.521
C11-C12	1.528
C12-B13	1.577
B13-O14	1.368
B13-O15	1.363
C12-C16	1.535
C16-C17	1.539
C17-C18	1.541
C18-N19	1.465
N19-C20	1.389
C20:C21	1.367
C21:N22	1.375
N22:C23	1.295
C23:S24	1.731
C17-C5	1.565
S24:C20	1.730
C1-H25	1.087
C1-H26	1.089
C1-H27	1.090
C3-H28	1.086
C3-H29	1.091
C3-H30	1.089
C4-H31	1.087
C4-H32	1.091
C4-H33	1.086
N7-H34	1.012
N7-H35	1.010
C10-H36	1.091
C10-H37	1.087
C11-H38	1.089
C11-H39	1.092
C12-H40	1.098
O14-H41	0.957
O15-H42	0.960
C16-H43	1.093
C16-H44	1.090
C17-H45	1.096
C18-H46	1.088
C18-H47	1.086
N19-H48	1.008
C21-H49	1.080
C23-H50	1.078

angle	value (degrees)
C1-C2-C3	106.6
C1-C2-C4	106.0
C1-C2-C5	113.5
C3-C2-C4	105.7
C3-C2-C5	111.9
C4-C2-C5	112.5
C2-C5-S6	111.4
C2-C5-C10	112.5
C2-C5-C17	118.0
S6-C5-C10	98.7
S6-C5-C17	107.2
C10-C5-C17	107.1
C5-S6-N7	108.5
C5-S6-O8	107.7

CC(C)(C)[C@]1(S(N)(=O)=O)CC[C@@H](B(O)O)C[C@H]1CNc1cncs1:

bond	length (Å)
C1-C2	1.541
C2-C3	1.535
C2-C4	1.536
C2-C5	1.595
C5-S6	1.830
S6-N7	1.648
S6=O8	1.433
S6=O9	1.432
C5-C10	1.548
C10-C11	1.522
C11-C12	1.528
C12-B13	1.581
B13-O14	1.364
B13-O15	1.365
C12-C16	1.521
C16-C17	1.541
C17-C18	1.548
C18-N19	1.455
N19-C20	1.378
C20:C21	1.371
C21:N22	1.378
N22:C23	1.293
C23:S24	1.735
C17-C5	1.572
S24:C20	1.730
C1-H25	1.088
C1-H26	1.090
C1-H27	1.090
C3-H28	1.090
C3-H29	1.085
C3-H30	1.091
C4-H31	1.088
C4-H32	1.089
C4-H33	1.090
N7-H34	1.009
N7-H35	1.010
C10-H36	1.088
C10-H37	1.088
C11-H38	1.091
C11-H39	1.090
C12-H40	1.100
O14-H41	0.960
O15-H42	0.959
C16-H43	1.091
C16-H44	1.092
C17-H45	1.096
C18-H46	1.082
C18-H47	1.087
N19-H48	1.006
C21-H49	1.078
C23-H50	1.078

angle	value (degrees)
C1-C2-C3	105.8
C1-C2-C4	106.4
C1-C2-C5	110.1
C3-C2-C4	106.8
C3-C2-C5	114.8
C4-C2-C5	112.3
C2-C5-S6	111.4
C2-C5-C10	108.4
C2-C5-C17	112.5
S6-C5-C10	108.1
S6-C5-C17	106.5
C10-C5-C17	109.9
C5-S6-N7	105.7
C5-S6-O8	107.5